Computed geometry (gas phase, Å, at the energy minimum)

27
C12H14S
H 0.980 1.502 -3.440
H 3.410 1.157 -3.111
C 0.851 -1.063 -1.217
C 2.220 -1.251 -1.041
C 3.140 -0.457 -1.722
H -2.687 3.956 3.191
H -2.025 -1.645 0.648
H -2.343 2.348 3.859
C 1.332 0.728 -2.773
C -1.000 -1.302 0.607
C -2.675 2.890 2.977
C 0.418 -0.066 -2.092
H -3.679 2.575 2.701
H 2.568 -2.022 -0.367
H -0.644 0.096 -2.225
H -0.248 -3.311 1.221
C 2.698 0.535 -2.587
H -2.820 0.592 1.325
H 0.226 0.472 0.995
C -0.149 -1.905 -0.500
H 4.199 -0.614 -1.572
S -1.538 2.642 1.600
C -0.793 0.100 0.998
C 0.068 -2.324 0.920
H 0.953 -1.954 1.417
H -0.674 -2.614 -1.127
C -1.789 0.934 1.315

Structure: CS/C=C/[C@@H]1C[C@@H]1c1ccccc1

27
C12H14S
C 0.575 2.095 -0.267
H 0.894 2.400 -1.259
H -0.577 -2.021 -2.335
C -0.621 -4.244 0.222
H 0.623 0.466 1.165
C 2.235 0.132 -0.307
C -0.881 -3.694 -1.027
H -2.217 4.529 1.595
H 1.283 -1.759 1.513
C -2.119 4.782 0.541
H -2.395 5.824 0.402
C 0.945 0.742 0.169
H 0.688 -0.092 -1.855
C 0.416 -1.725 -0.459
S -0.403 4.616 0.012
H -0.449 2.676 1.483
C -0.111 2.958 0.490
H 0.370 -3.954 2.104
C 0.160 -3.536 1.130
H -2.773 4.152 -0.056
H 2.847 0.724 -0.971
H 2.779 -0.500 0.379
H -1.022 -5.211 0.487
C -0.368 -2.446 -1.362
H -1.486 -4.234 -1.742
C 0.675 -2.291 0.792
C 0.933 -0.391 -0.844

Structure: CS/C=C/[C@@H]1C[C@H]1c1ccccc1